Bond dissociation enthalpies, computed (isolated molecules, 298.15 K, from a machine-learned potential, ±0.5 kcal/mol):

C=Cc1cocc1CC:

bond: radicals formed | bond dissociation enthalpy (kcal/mol)
C-C: vinyl radical, [CH]=C + CCc1[c]coc1 | 122.9
C-H: C=Cc1co[c]c1CC + hydrogen atom, [H] | 119.5
C-H: C=Cc1[c]occ1CC + hydrogen atom, [H] | 119.4
C-H: [CH]=Cc1cocc1CC + hydrogen atom, [H] | 110.6
C-C: C=Cc1[c]coc1 + ethyl radical, [CH2]C | 108.7
C-H: C=[C]c1cocc1CC + hydrogen atom, [H] | 103.8
C-H: [CH2]Cc1cocc1C=C + hydrogen atom, [H] | 101.7
C-H: C=Cc1cocc1[CH]C + hydrogen atom, [H] | 89.0
C-C: [CH2]c1cocc1C=C + methyl radical, [CH3] | 79.2

Cc1cc(C(N)=O)cc(C(=O)O)c1:

C-H: Cc1[c]c(C(=O)O)cc(C(N)=O)c1 + hydrogen atom, [H] | 113.9
C-H: Cc1cc(C(N)=O)[c]c(C(=O)O)c1 + hydrogen atom, [H] | 112.3
C-H: Cc1[c]c(C(N)=O)cc(C(=O)O)c1 + hydrogen atom, [H] | 111.6
N-H: Cc1cc(C([NH])=O)cc(C(=O)O)c1 + hydrogen atom, [H] | 111.1
C-O: Cc1cc([C]=O)cc(C(N)=O)c1 + hydroxyl radical, [OH] | 109.9
O-H: Cc1cc(C(N)=O)cc(C([O])=O)c1 + hydrogen atom, [H] | 109.8
C-C: Cc1c[c]cc(C(N)=O)c1 + O=[C]O | 107.1
C-C: methyl radical, [CH3] + NC(=O)c1c[c]cc(C(=O)O)c1 | 104.1
C-C: Cc1c[c]cc(C(=O)O)c1 + N[C]=O | 100.9
C-N: Cc1cc([C]=O)cc(C(=O)O)c1 + amino radical, [NH2] | 98.8
C-H: [CH2]c1cc(C(N)=O)cc(C(=O)O)c1 + hydrogen atom, [H] | 90.3

O=C(OCO)OCc1cccs1:

C-H: O=C(OCO)OCc1cc[c]s1 + hydrogen atom, [H] | 117.5
C-H: O=C(OCO)OCc1c[c]cs1 + hydrogen atom, [H] | 115.7
C-H: O=C(OCO)OCc1[c]ccs1 + hydrogen atom, [H] | 115.6
O-H: [O]COC(=O)OCc1cccs1 + hydrogen atom, [H] | 107.5
C-C: [CH2]OC(=O)OCO + [c]1cccs1 | 107.4
C-O: O=[C]OCO + [O]Cc1cccs1 | 104.5
C-O: O=[C]OCc1cccs1 + [O]CO | 101.3
C-O: [CH2]OC(=O)OCc1cccs1 + hydroxyl radical, [OH] | 101.3
C-H: O=C(O[CH]O)OCc1cccs1 + hydrogen atom, [H] | 98.5
C-O: [O]C(=O)OCc1cccs1 + [CH2]O | 93.8
C-H: O=C(O[CH]c1cccs1)OCO + hydrogen atom, [H] | 88.8
C-O: [O]C(=O)OCO + [CH2]c1cccs1 | 75.7

COCNC(=O)C(N)Cl:

N-H: COC[N]C(=O)C(N)Cl + hydrogen atom, [H] | 108.8
N-H: COCNC(=O)C([NH])Cl + hydrogen atom, [H] | 104.2
C-N: COC[NH] + NC(Cl)[C]=O | 100.1
C-H: [CH2]OCNC(=O)C(N)Cl + hydrogen atom, [H] | 98.5
C-N: [CH2]OC + [NH]C(=O)C(N)Cl | 97.4
C-H: CO[CH]NC(=O)C(N)Cl + hydrogen atom, [H] | 94.5
C-O: methyl radical, [CH3] + NC(Cl)C(=O)NC[O] | 84.9
C-H: COCNC(=O)[C](N)Cl + hydrogen atom, [H] | 84.0
C-N: COCNC(=O)[CH]Cl + amino radical, [NH2] | 83.1
C-O: methoxy radical, C[O] + [CH2]NC(=O)C(N)Cl | 82.6
C-C: COCN[C]=O + N[CH]Cl | 82.5
C-Cl: COCNC(=O)[CH]N + chlorine atom, [Cl] | 75.4

methylsulfinylcyclohexane, CS(=O)C1CCCCC1:

C-H: [CH2]S(=O)C1CCCCC1 + hydrogen atom, [H] | 100.3
C-H: CS(=O)C1CC[CH]CC1 + hydrogen atom, [H] | 99.6
C-H: CS(=O)C1C[CH]CCC1 + hydrogen atom, [H] | 99.2
C-H: CS(=O)C1[CH]CCCC1 + hydrogen atom, [H] | 96.9
C-H: CS(=O)[C]1CCCCC1 + hydrogen atom, [H] | 95.9
C-S: C[S]=O + [CH]1CCCCC1 | 54.0
C-S: methyl radical, [CH3] + O=[S]C1CCCCC1 | 53.8

O=CCCC(=O)c1ccncc1:

C-H: O=CCCC(=O)c1[c]cncc1 + hydrogen atom, [H] | 112.3
C-H: O=CCCC(=O)c1c[c]ncc1 + hydrogen atom, [H] | 107.5
C-C: O=[C]CCC=O + [c]1ccncc1 | 97.1
C-H: O=CC[CH]C(=O)c1ccncc1 + hydrogen atom, [H] | 92.8
C-H: O=C[CH]CC(=O)c1ccncc1 + hydrogen atom, [H] | 92.1
C-H: O=[C]CCC(=O)c1ccncc1 + hydrogen atom, [H] | 90.3
C-C: [CH2]CC=O + O=[C]c1ccncc1 | 86.2
C-C: formyl radical, [CH]=O + [CH2]CC(=O)c1ccncc1 | 84.8
C-C: [CH2]C=O + [CH2]C(=O)c1ccncc1 | 78.5

CC#C[SiH2]CC=O:

C-Si: [C]#CC + O=CC[SiH2] | 129.8
C-C: methyl radical, [CH3] + [C]#C[SiH2]CC=O | 125.7
C-H: CC#C[SiH2][CH]C=O + hydrogen atom, [H] | 94.0
Si-H: CC#C[SiH]CC=O + hydrogen atom, [H] | 91.2
C-H: [CH2]C#C[SiH2]CC=O + hydrogen atom, [H] | 90.8
C-H: CC#C[SiH2]C[C]=O + hydrogen atom, [H] | 89.0
C-C: [CH2][SiH2]C#CC + formyl radical, [CH]=O | 83.2
C-Si: CC#C[SiH2] + [CH2]C=O | 81.4

COC(=O)C1CCCC1C(C)=O:

C-O: methoxy radical, C[O] + CC(=O)C1CCCC1[C]=O | 100.4
C-H: [CH2]OC(=O)C1CCCC1C(C)=O + hydrogen atom, [H] | 99.4
C-H: COC(=O)C1C[CH]CC1C(C)=O + hydrogen atom, [H] | 97.9
C-H: COC(=O)C1[CH]CCC1C(C)=O + hydrogen atom, [H] | 97.7
C-H: [CH2]C(=O)C1CCCC1C(=O)OC + hydrogen atom, [H] | 97.0
C-H: COC(=O)C1CC[CH]C1C(C)=O + hydrogen atom, [H] | 97.0
C-C: CO[C]=O + CC(=O)C1[CH]CCC1 | 91.6
C-H: COC(=O)[C]1CCCC1C(C)=O + hydrogen atom, [H] | 89.0
C-H: COC(=O)C1CCC[C]1C(C)=O + hydrogen atom, [H] | 88.5
C-O: methyl radical, [CH3] + CC(=O)C1CCCC1C([O])=O | 87.5
C-C: COC(=O)C1CCCC1[C]=O + methyl radical, [CH3] | 84.9
C-C: COC(=O)C1[CH]CCC1 + acetyl radical, C[C]=O | 81.1